Bond lengths and angles, computed (isolated molecules, atoms numbered as in the SMILES, hydrogens last)

**C#C[C@@H]1N[C@@H](S(=O)(=O)NCC)Cc2c1ncnc2[P@@](C)CCNN**

bond: length (Å)
- C1#C2: 1.205
- C2-C3: 1.468
- C3-N4: 1.463
- N4-C5: 1.453
- C5-S6: 1.789
- S6=O7: 1.427
- S6=O8: 1.429
- S6-N9: 1.624
- N9-C10: 1.467
- C10-C11: 1.516
- C5-C12: 1.522
- C12-C13: 1.510
- C13:C14: 1.391
- C14:N15: 1.336
- N15:C16: 1.326
- C16:N17: 1.334
- N17:C18: 1.337
- C18-P19: 1.842
- P19-C20: 1.829
- P19-C21: 1.852
- C21-C22: 1.520
- C22-N23: 1.457
- N23-N24: 1.430
- C14-C3: 1.521
- C18:C13: 1.406

angle: value (degrees)
- C1-C2-C3: 178.0
- C2-C3-N4: 109.9
- C2-C3-C14: 109.7
- N4-C3-C14: 112.9
- C3-N4-C5: 110.0
- N4-C5-S6: 107.6
- N4-C5-C12: 113.6
- S6-C5-C12: 110.7
- C5-S6-O7: 107.0
- C5-S6-O8: 106.4
- C5-S6-N9: 105.8
- O7-S6-O8: 121.7
- O7-S6-N9: 108.2
- O8-S6-N9: 106.8

**C#C[C@@H]1N[C@H](S(=O)(=O)NCC)Cc2c1ncnc2[P@@](C)CCNN**

bond: length (Å)
- C1#C2: 1.203
- C2-C3: 1.462
- C3-N4: 1.465
- N4-C5: 1.449
- C5-S6: 1.791
- S6=O7: 1.428
- S6=O8: 1.432
- S6-N9: 1.624
- N9-C10: 1.466
- C10-C11: 1.517
- C5-C12: 1.516
- C12-C13: 1.505
- C13:C14: 1.392
- C14:N15: 1.333
- N15:C16: 1.327
- C16:N17: 1.332
- N17:C18: 1.339
- C18-P19: 1.842
- P19-C20: 1.828
- P19-C21: 1.854
- C21-C22: 1.536
- C22-N23: 1.452
- N23-N24: 1.422
- C14-C3: 1.517
- C18:C13: 1.404

angle: value (degrees)
- C1-C2-C3: 177.6
- C2-C3-N4: 109.4
- C2-C3-C14: 112.1
- N4-C3-C14: 110.5
- C3-N4-C5: 111.1
- N4-C5-S6: 108.5
- N4-C5-C12: 109.6
- S6-C5-C12: 111.8
- C5-S6-O7: 106.9
- C5-S6-O8: 105.2
- C5-S6-N9: 105.2
- O7-S6-O8: 121.8
- O7-S6-N9: 106.6
- O8-S6-N9: 109.9

**C#C[C@@H]1N[C@@H](S)[C@@]2(CC[C@@H](N)[C@H]3Cc4oncc4S3)CS[C@H]2N1**

bond: length (Å)
- C1#C2: 1.205
- C2-C3: 1.468
- C3-N4: 1.485
- N4-C5: 1.454
- C5-S6: 1.808
- C5-C7: 1.529
- C7-C8: 1.524
- C8-C9: 1.522
- C9-C10: 1.528
- C10-N11: 1.465
- C10-C12: 1.537
- C12-C13: 1.549
- C13-C14: 1.484
- C14:O15: 1.335
- O15:N16: 1.405
- N16:C17: 1.315
- C17:C18: 1.416
- C18-S19: 1.749
- C7-C20: 1.544
- C20-S21: 1.829
- S21-C22: 1.828
- C22-N23: 1.437
- N23-C3: 1.457
- C22-C7: 1.566
- S19-C12: 1.857
- C18:C14: 1.349

angle: value (degrees)
- C1-C2-C3: 176.7
- C2-C3-N4: 111.5
- C2-C3-N23: 108.0
- N4-C3-N23: 112.7
- C3-N4-C5: 113.1
- N4-C5-S6: 110.2
- N4-C5-C7: 107.8
- S6-C5-C7: 114.3
- C5-C7-C8: 114.2
- C5-C7-C20: 112.9
- C5-C7-C22: 107.3
- C8-C7-C20: 112.3
- C8-C7-C22: 112.2
- C20-C7-C22: 96.5

**C#C[C@@H]1N[C@@H](S)[C@@]2(CC[C@H](N)[C@@H]3Cc4oncc4S3)CS[C@H]2N1**

bond: length (Å)
- C1#C2: 1.204
- C2-C3: 1.462
- C3-N4: 1.470
- N4-C5: 1.460
- C5-S6: 1.844
- C5-C7: 1.557
- C7-C8: 1.535
- C8-C9: 1.539
- C9-C10: 1.524
- C10-N11: 1.459
- C10-C12: 1.543
- C12-C13: 1.551
- C13-C14: 1.483
- C14:O15: 1.336
- O15:N16: 1.406
- N16:C17: 1.315
- C17:C18: 1.416
- C18-S19: 1.748
- C7-C20: 1.541
- C20-S21: 1.832
- S21-C22: 1.848
- C22-N23: 1.430
- N23-C3: 1.446
- C22-C7: 1.560
- S19-C12: 1.860
- C18:C14: 1.349

angle: value (degrees)
- C1-C2-C3: 178.5
- C2-C3-N4: 108.9
- C2-C3-N23: 110.0
- N4-C3-N23: 111.1
- C3-N4-C5: 111.7
- N4-C5-S6: 113.0
- N4-C5-C7: 109.6
- S6-C5-C7: 118.0
- C5-C7-C8: 110.2
- C5-C7-C20: 113.7
- C5-C7-C22: 111.5
- C8-C7-C20: 113.3
- C8-C7-C22: 113.3
- C20-C7-C22: 94.0

**C#C[C@@H]1N[C@@H](S)[C@]2(CC[C@@H](N)[C@H]3Cc4oncc4S3)CS[C@H]2N1**

bond: length (Å)
- C1#C2: 1.205
- C2-C3: 1.475
- C3-N4: 1.485
- N4-C5: 1.470
- C5-S6: 1.809
- C5-C7: 1.530
- C7-C8: 1.539
- C8-C9: 1.526
- C9-C10: 1.530
- C10-N11: 1.458
- C10-C12: 1.526
- C12-C13: 1.546
- C13-C14: 1.483
- C14:O15: 1.335
- O15:N16: 1.404
- N16:C17: 1.314
- C17:C18: 1.416
- C18-S19: 1.748
- C7-C20: 1.538
- C20-S21: 1.860
- S21-C22: 1.834
- C22-N23: 1.435
- N23-C3: 1.467
- C22-C7: 1.534
- S19-C12: 1.866
- C18:C14: 1.350

angle: value (degrees)
- C1-C2-C3: 176.2
- C2-C3-N4: 111.9
- C2-C3-N23: 109.8
- N4-C3-N23: 112.7
- C3-N4-C5: 116.6
- N4-C5-S6: 109.4
- N4-C5-C7: 105.0
- S6-C5-C7: 118.2
- C5-C7-C8: 112.1
- C5-C7-C20: 123.3
- C5-C7-C22: 103.4
- C8-C7-C20: 111.9
- C8-C7-C22: 112.5
- C20-C7-C22: 90.8

**C#C[C@@H]1N[C@@]1(Br)N[C@H](NC(C)=O)C(=O)C(N)=O**

bond: length (Å)
- C1#C2: 1.205
- C2-C3: 1.437
- C3-N4: 1.486
- N4-C5: 1.432
- C5-Br6: 1.959
- C5-N7: 1.404
- N7-C8: 1.450
- C8-N9: 1.441
- N9-C10: 1.362
- C10-C11: 1.503
- C10=O12: 1.221
- C8-C13: 1.527
- C13=O14: 1.203
- C13-C15: 1.537
- C15-N16: 1.341
- C15=O17: 1.219
- C5-C3: 1.483

angle: value (degrees)
- C1-C2-C3: 177.9
- C2-C3-N4: 117.7
- C2-C3-C5: 123.1
- N4-C3-C5: 57.7
- C3-N4-C5: 61.0
- N4-C5-Br6: 113.7
- N4-C5-N7: 118.3
- N4-C5-C3: 61.3
- Br6-C5-N7: 115.7
- Br6-C5-C3: 118.3
- N7-C5-C3: 118.4
- C5-N7-C8: 115.6
- N7-C8-N9: 115.8
- N7-C8-C13: 107.1